# Calculated geometry and vibrations of CC(C)(C)[C@@H]1C[C@@H]2CCC[C@]2(CCCc2ccc3[nH]nnc3c2)C1, C21H31N3 (isolated molecules, Å, at the energy minimum)

55
C21H31N3
C -3.144 3.624 -1.594
C -2.068 2.600 -1.959
C -1.190 3.180 -3.067
C -2.757 1.340 -2.486
C -1.266 2.242 -0.695
C -0.559 3.391 0.025
C 0.357 2.703 1.046
C 1.725 3.377 1.204
C 2.583 2.701 0.136
C 2.175 1.236 0.274
C 0.648 1.274 0.469
C 0.160 0.182 1.422
C 0.550 -1.236 1.025
C 0.031 -2.277 2.018
C 0.431 -3.676 1.636
C 1.753 -4.113 1.910
C 2.219 -5.362 1.557
C 1.309 -6.195 0.897
N 1.358 -7.457 0.397
N 0.172 -7.802 -0.155
N -0.649 -6.814 -0.031
C 0.004 -5.788 0.616
C -0.451 -4.515 0.985
C -0.120 1.242 -0.867
H -3.783 3.827 -2.455
H -3.775 3.252 -0.785
H -2.702 4.567 -1.274
H -0.673 4.084 -2.744
H -1.810 3.446 -3.925
H -0.445 2.463 -3.410
H -2.030 0.591 -2.802
H -3.392 0.895 -1.718
H -3.385 1.578 -3.346
H -1.985 1.806 0.012
H -1.243 4.095 0.500
H 0.048 3.954 -0.690
H -0.160 2.623 2.004
H 2.144 3.158 2.189
H 1.669 4.461 1.102
H 3.652 2.864 0.269
H 2.313 3.075 -0.855
H 2.473 0.616 -0.573
H 2.650 0.821 1.169
H 0.561 0.392 2.420
H -0.930 0.244 1.511
H 1.638 -1.318 0.958
H 0.162 -1.476 0.033
H 0.416 -2.044 3.015
H -1.057 -2.211 2.075
H 2.419 -3.433 2.425
H 3.229 -5.672 1.783
H 2.111 -8.119 0.380
H -1.465 -4.209 0.767
H -0.458 0.238 -1.124
H 0.536 1.580 -1.674

Harmonic vibrations (cm^-1): 13, 17, 28, 39, 48, 82, 102, 112, 141, 154, 183, 221, 226, 233, 248, 266, 269, 286, 290, 301, 320, 336, 355, 379, 393, 400, 428, 433, 446, 466, 483, 512, 524, 529, 566, 577, 614, 650, 664, 703, 742, 758, 776, 782, 796, 816, 836, 846, 855, 868, 893, 898, 901, 930, 944, 948, 950, 957, 958, 965, 968, 995, 1002, 1007, 1018, 1034, 1042, 1047, 1049, 1059, 1068, 1074, 1086, 1115, 1123, 1145, 1151, 1159, 1168, 1192, 1211, 1238, 1244, 1247, 1256, 1267, 1272, 1275, 1278, 1285, 1294, 1297, 1303, 1317, 1322, 1333, 1338, 1341, 1345, 1355, 1361, 1369, 1370, 1392, 1399, 1400, 1403, 1404, 1418, 1428, 1480, 1486, 1488, 1489, 1491, 1491, 1492, 1493, 1494, 1504, 1510, 1512, 1513, 1515, 1525, 1534, 1639, 1676, 2980, 2996, 3016, 3022, 3023, 3024, 3025, 3029, 3031, 3033, 3034, 3036, 3037, 3049, 3063, 3081, 3085, 3087, 3092, 3094, 3094, 3098, 3100, 3103, 3107, 3109, 3114, 3172, 3195, 3205, 3683
Zero-point energy: 1285 kJ/mol
Entropy at 298.15 K (vibrations below 60 cm^-1 counted as 60): 649.7 J/(mol K)
Rotational constants (GHz): 0.426, 0.091, 0.080